Computed conformers (isolated molecules, atoms numbered as in the SMILES, hydrogens last, from a machine-learned potential, ±0.004 eV)

O[C@H](c1ccco1)[C@H]1CCC[C@@H]2NCCc3cncnc3[C@H]12

{"conformer": "1", "shape": "H23-O1-C2-C3 63°; O1-C2-C3-C4 9°; O1-C2-C8-C9 -73°; C2 on C8 equatorial; N13 on C12 axial; C21 on C22 equatorial; hydrogen bond O1-H···N20 2.06 Å", "energy_above_the_lowest_ev": 0.000}
{"conformer": "2", "shape": "H23-O1-C2-C3 59°; O1-C2-C3-C4 172°; O1-C2-C8-C9 -73°; C2 on C8 equatorial; N13 on C12 axial; C21 on C22 equatorial; hydrogen bond O1-H···N20 2.08 Å", "energy_above_the_lowest_ev": 0.062}
{"conformer": "3", "shape": "H23-O1-C2-C3 60°; O1-C2-C3-C4 170°; O1-C2-C8-C9 -74°; C2 on C8 equatorial; N13 on C12 axial; C21 on C22 equatorial; hydrogen bond O1-H···N20 2.09 Å", "energy_above_the_lowest_ev": 0.120}
{"conformer": "4", "shape": "H23-O1-C2-C3 -57°; O1-C2-C3-C4 -1°; O1-C2-C8-C9 -68°; C2 on C8 equatorial; N13 on C12 axial; C21 on C22 equatorial", "energy_above_the_lowest_ev": 0.153}
{"conformer": "5", "shape": "H23-O1-C2-C3 32°; O1-C2-C3-C4 154°; O1-C2-C8-C9 75°; C2 on C8 equatorial; N13 on C12 axial; C21 on C22 equatorial", "energy_above_the_lowest_ev": 0.183}

O[C@H](c1ccco1)[C@H]1CCC[C@@H]2NCCc3cncnc3[C@@H]12

{"conformer": "1", "shape": "H23-O1-C2-C3 -57°; O1-C2-C3-C4 -11°; O1-C2-C8-C9 -76°; C2 on C8 axial; N13 on C12 equatorial; C21 on C22 equatorial", "energy_above_the_lowest_ev": 0.000}
{"conformer": "2", "shape": "H23-O1-C2-C3 -44°; O1-C2-C3-C4 -89°; O1-C2-C8-C9 -166°; C2 on C8 axial; N13 on C12 equatorial; C21 on C22 equatorial", "energy_above_the_lowest_ev": 0.021}
{"conformer": "3", "shape": "H23-O1-C2-C3 75°; O1-C2-C3-C4 -46°; O1-C2-C8-C9 -175°; C2 on C8 axial; N13 on C12 equatorial; C21 on C22 equatorial", "energy_above_the_lowest_ev": 0.025}
{"conformer": "4", "shape": "H23-O1-C2-C3 107°; O1-C2-C3-C4 -35°; O1-C2-C8-C9 -168°; C2 on C8 axial; N13 on C12 equatorial; C21 on C22 equatorial; hydrogen bond O1-H···N20 1.78 Å", "energy_above_the_lowest_ev": 0.068}

CC(C)(C)c1csc(C(F)(F)F)n1

{"conformer": "1", "shape": "C1-C2-C5-C6 0°; S7-C8-C9-F10 -179°", "energy_above_the_lowest_ev": 0.000}
{"conformer": "2", "shape": "C1-C2-C5-C6 180°; S7-C8-C9-F10 -179°", "energy_above_the_lowest_ev": 0.091}

C=Cc1cscc1NC(=O)c1ccccc1

{"conformer": "1", "shape": "C1-C2-C3-C4 146°; C6-C7-N8-C9 -8°; C7-N8-C9-O10 -4°; N8-C9-C11-C12 -26°", "energy_above_the_lowest_ev": 0.000}
{"conformer": "2", "shape": "C1-C2-C3-C4 -39°; C6-C7-N8-C9 -8°; C7-N8-C9-O10 -2°; N8-C9-C11-C12 154°", "energy_above_the_lowest_ev": 0.020}
{"conformer": "3", "shape": "C1-C2-C3-C4 28°; C6-C7-N8-C9 -130°; C7-N8-C9-O10 -165°; N8-C9-C11-C12 -149°", "energy_above_the_lowest_ev": 0.169}
{"conformer": "4", "shape": "C1-C2-C3-C4 25°; C6-C7-N8-C9 38°; C7-N8-C9-O10 -156°; N8-C9-C11-C12 34°", "energy_above_the_lowest_ev": 0.170}
{"conformer": "5", "shape": "C1-C2-C3-C4 167°; C6-C7-N8-C9 -43°; C7-N8-C9-O10 157°; N8-C9-C11-C12 -34°", "energy_above_the_lowest_ev": 0.172}

O=N[C@H]([SiH3])Cc1ccc(Cl)cc1

{"conformer": "1", "shape": "O1-N2-C3-Si4 111°; N2-C3-C5-C6 -170°; C3-C5-C6-C7 -107°", "energy_above_the_lowest_ev": 0.000}
{"conformer": "2", "shape": "O1-N2-C3-Si4 106°; N2-C3-C5-C6 -70°; C3-C5-C6-C7 -79°", "energy_above_the_lowest_ev": 0.006}
{"conformer": "3", "shape": "O1-N2-C3-Si4 -99°; N2-C3-C5-C6 175°; C3-C5-C6-C7 -103°", "energy_above_the_lowest_ev": 0.035}
{"conformer": "4", "shape": "O1-N2-C3-Si4 -89°; N2-C3-C5-C6 75°; C3-C5-C6-C7 103°", "energy_above_the_lowest_ev": 0.044}
{"conformer": "5", "shape": "O1-N2-C3-Si4 -19°; N2-C3-C5-C6 74°; C3-C5-C6-C7 -78°", "energy_above_the_lowest_ev": 0.066}

CC(=O)O/C(O)=C/C(=O)CC#N

{"conformer": "1", "shape": "C1-C2-O4-C5 -174°; C2-O4-C5-O6 -158°; O4-C5-O6-H16 -178°; C5-C7-C8-O9 1°; C7-C8-C10-C11 12°; hydrogen bond O6-H···O9 1.56 Å", "energy_above_the_lowest_ev": 0.000}
{"conformer": "2", "shape": "C1-C2-O4-C5 176°; C2-O4-C5-O6 164°; O4-C5-O6-H16 178°; C5-C7-C8-O9 0°; C7-C8-C10-C11 -11°; hydrogen bond O6-H···O9 1.56 Å", "energy_above_the_lowest_ev": 0.000}
{"conformer": "3", "shape": "C1-C2-O4-C5 173°; C2-O4-C5-O6 154°; O4-C5-O6-H16 178°; C5-C7-C8-O9 -1°; C7-C8-C10-C11 -20°; hydrogen bond O6-H···O9 1.57 Å", "energy_above_the_lowest_ev": 0.001}
{"conformer": "4", "shape": "C1-C2-O4-C5 180°; C2-O4-C5-O6 179°; O4-C5-O6-H16 180°; C5-C7-C8-O9 0°; C7-C8-C10-C11 178°; hydrogen bond O6-H···O9 1.59 Å", "energy_above_the_lowest_ev": 0.039}